# Geometry, computed (isolated molecules, Å, at the energy minimum)

22
C9H9NO3
H -2.009 1.128 2.718
N 0.428 -3.132 2.212
H -1.182 -1.188 2.879
C -0.138 -1.103 0.995
H 0.377 -2.606 3.063
H -1.469 2.511 0.731
H 1.663 1.007 -2.029
C -0.914 -0.584 2.024
C -0.330 0.967 -0.213
H 0.175 0.413 -2.789
C 0.746 2.381 -3.379
O 0.814 -3.032 -0.011
H 0.194 3.305 -3.140
C -1.103 1.498 0.821
H 0.910 -4.013 2.236
C 0.417 -2.495 1.006
C 0.152 -0.331 -0.133
O 1.374 2.251 -4.397
O -0.102 1.800 -1.266
C -1.395 0.721 1.928
H 0.741 -0.787 -0.913
C 0.654 1.288 -2.342

Structure: NC(=O)c1cccc(OCC=O)c1

24
C10H10O3S
C -2.279 1.653 -1.184
C -0.955 -0.495 0.531
S -0.150 3.061 -1.426
C 2.284 -2.512 0.773
H -2.960 0.862 -0.908
H 4.205 -1.626 1.361
H -1.455 -0.999 -0.297
O 0.988 0.856 0.203
C -1.579 3.618 -2.171
C -0.016 -1.447 1.244
O 0.646 -2.299 -0.888
C 3.132 -1.515 1.437
H -1.572 4.540 -2.728
H 2.747 -0.512 1.568
H -3.628 2.951 -2.359
H -0.578 -2.256 1.717
H 0.536 -0.948 2.037
H 2.748 -3.320 0.221
O 2.472 -2.531 2.188
C -2.640 2.775 -1.965
C 0.940 -2.096 0.270
C -0.954 1.672 -0.815
H -1.731 -0.130 1.207
C -0.201 0.699 -0.017

Structure: O=C(CCC(=O)[C@H]1CO1)c1cccs1

23
C8H11BO3
H 0.479 -2.371 1.180
B -1.394 1.111 -1.571
C -0.594 1.240 -0.228
H 1.893 -1.804 0.274
C 0.689 -3.251 -0.778
C 0.124 2.649 1.628
C -0.571 2.468 0.438
H 1.072 -2.982 -1.760
C 0.814 1.578 2.177
O -2.039 2.224 -2.029
H 0.128 3.611 2.119
H 1.361 1.698 3.102
C 0.118 0.177 0.353
H -1.114 3.293 -0.001
O -1.479 -0.036 -2.297
H -2.493 2.041 -2.854
H 1.241 -4.117 -0.418
C 0.846 -2.103 0.187
H -0.979 -0.735 -1.861
H 1.358 -0.483 1.991
H -0.360 -3.527 -0.875
C 0.816 0.337 1.547
O 0.085 -1.015 -0.324

Structure: CCOc1ccccc1B(O)O